Computed enthalpies of isomers (gas phase, 298.15 K, ±1.3 kJ/mol)

C9H16O2S

isomer,relative enthalpy (kJ/mol)
COC(=O)[C@H]1CC[C@@H](SC)CC1,2.4
COC(=O)[C@H]1CC[C@H](SC)CC1,0.0

C6H5NO2

isomer,relative enthalpy (kJ/mol)
C#CC(=C)/C=C/[N+](=O)[O-],405.8
N#CCC(=O)/C=C/C=O,13.0
N#CCC(=C=O)CC=O,37.6
N#Cc1cocc1CO,0.0
C#CCC=C=C[N+](=O)[O-],490.0